Distorted molecules, calculated positions (Å), relaxed positions (Å), forces (kcal/mol/Å, ±0.2) and work on the way back, half of force times distance (kcal/mol). Atoms in the order of the SMILES, hydrogens last

## N#CC[SiH2]CCc1ccccc1

{"atoms": ["N", "C", "C", "Si", "C", "C", "C", "C", "C", "C", "C", "C", "H", "H", "H", "H", "H", "H", "H", "H", "H", "H", "H", "H", "H"],
 "positions": [[-1.364, -3.114, -0.305], [-0.554, -2.585, 0.274], [0.372, -1.747, 1.025], [1.881, -1.336, -0.031], [1.266, -0.615, -1.732], [0.906, 0.83, -1.635], [-0.184, 1.114, -0.535], [-1.317, 0.607, -0.629], [-2.378, 0.648, 0.365], [-2.054, 1.357, 1.49], [-0.783, 2.052, 1.636], [0.161, 1.774, 0.65], [0.775, -2.416, 1.935], [-0.086, -0.928, 1.443], [2.739, -0.439, 0.703], [2.599, -2.615, -0.374], [2.13, -0.796, -2.456], [0.531, -1.247, -2.06], [0.556, 1.17, -2.593], [1.777, 1.405, -1.463], [-1.711, 0.006, -1.595], [-3.358, 0.237, 0.299], [-2.672, 1.53, 2.349], [-0.459, 2.531, 2.474], [1.137, 2.239, 0.694]],
 "relaxed_positions": [[-1.363, -3.129, -0.341], [-0.597, -2.547, 0.305], [0.402, -1.794, 1.042], [1.869, -1.356, -0.079], [1.312, -0.6, -1.698], [0.894, 0.879, -1.621], [-0.134, 1.118, -0.548], [-1.417, 0.58, -0.666], [-2.342, 0.713, 0.362], [-1.998, 1.396, 1.526], [-0.73, 1.95, 1.649], [0.194, 1.81, 0.617], [0.753, -2.386, 1.887], [-0.058, -0.883, 1.43], [2.739, -0.433, 0.679], [2.604, -2.609, -0.345], [2.119, -0.719, -2.425], [0.479, -1.206, -2.067], [0.5, 1.194, -2.589], [1.77, 1.495, -1.417], [-1.688, 0.031, -1.559], [-3.325, 0.277, 0.259], [-2.716, 1.498, 2.328], [-0.457, 2.487, 2.547], [1.185, 2.235, 0.721]],
 "forces": [[-56.9, -45.4, -46.9], [51.0, 55.1, 51.4], [53.9, -91.4, 24.8], [-14.9, -12.6, -40.2], [91.5, -2.9, 30.3], [-40.6, 11.6, 11.9], [190.4, 50.3, -8.9], [-254.2, -127.6, -70.0], [52.6, 28.0, 4.5], [32.5, 42.2, 30.6], [-15.3, -82.8, -81.7], [0.6, 40.0, 11.8], [-19.3, 32.4, -42.1], [-28.2, 44.3, 18.1], [9.1, 9.9, 6.9], [-4.7, 8.9, 7.9], [-21.9, 10.4, 18.7], [-51.4, -32.2, -18.5], [-11.9, 6.0, -10.5], [20.7, 15.4, 12.7], [32.7, 31.9, 45.8], [-5.5, -12.1, -12.5], [-19.4, -8.4, -0.9], [6.1, 31.6, 52.0], [3.0, -2.2, 4.7]],
 "work": [[1.2], [0.7], [3.2], [1.2], [2.6], [0.6], [4.9], [15.7], [1.9], [2.3], [3.3], [0.5], [1.7], [0.5], [-0.1], [0.1], [0.8], [0.7], [0.4], [0.9], [1.6], [-0.1], [0.6], [1.2], [0.1]]}

Sum of the work: 46.6 kcal/mol. Energy above the relaxed shape: 45.3 kcal/mol

## COc1ccccc1

{"atoms": ["C", "O", "C", "C", "C", "C", "C", "C", "H", "H", "H", "H", "H", "H", "H", "H"],
 "positions": [[0.006, -1.489, -2.312], [-0.624, -1.517, -0.893], [-0.255, -0.47, -0.092], [0.493, 0.624, -0.53], [0.918, 1.592, 0.543], [0.183, 1.393, 1.861], [-0.578, 0.43, 2.255], [-0.732, -0.625, 1.214], [1.029, -1.369, -2.32], [-0.529, -0.478, -2.805], [-0.486, -2.251, -2.837], [1.052, 0.759, -1.53], [1.55, 2.483, 0.298], [0.383, 2.246, 2.582], [-0.942, 0.086, 3.004], [-1.347, -1.476, 1.406]],
 "relaxed_positions": [[-0.103, -1.369, -2.293], [-0.619, -1.468, -0.981], [-0.275, -0.483, -0.108], [0.546, 0.595, -0.423], [0.827, 1.549, 0.555], [0.303, 1.436, 1.833], [-0.517, 0.351, 2.138], [-0.806, -0.604, 1.178], [0.988, -1.402, -2.292], [-0.437, -0.451, -2.78], [-0.49, -2.226, -2.832], [0.965, 0.707, -1.411], [1.464, 2.386, 0.303], [0.526, 2.181, 2.582], [-0.932, 0.249, 3.131], [-1.44, -1.451, 1.398]],
 "forces": [[-127.2, 100.3, 35.1], [39.3, -4.0, -63.7], [-13.8, -19.6, 4.1], [76.0, 69.0, 39.8], [-83.9, -61.9, -6.5], [121.2, 165.1, -29.0], [47.5, -80.2, -274.7], [4.2, 54.0, 13.5], [48.4, -6.1, 3.3], [40.0, -54.8, 25.3], [1.7, -33.8, -8.4], [-33.0, -12.9, 37.9], [-18.4, -24.5, 12.8], [-1.8, -24.0, -18.3], [-97.5, -55.7, 226.0], [-2.6, -10.9, 2.9]],
 "work": [[13.3], [2.8], [0.2], [3.1], [5.1], [11.2], [20.7], [0.2], [-0.8], [1.4], [-0.4], [4.0], [2.0], [0.7], [9.3], [0.0]]}

Sum of the work: 72.8 kcal/mol. Energy above the relaxed shape: 77.6 kcal/mol

## CC(=O)C[C@H]1O[C@@H]1S

{"atoms": ["C", "C", "O", "C", "C", "O", "C", "S", "H", "H", "H", "H", "H", "H", "H", "H"],
 "positions": [[-1.245, -0.708, 2.396], [-0.397, 0.047, 1.306], [-0.183, 1.248, 1.576], [0.13, -0.78, -0.099], [1.038, 0.102, -0.581], [1.083, -0.565, -2.253], [0.42, 0.76, -1.811], [1.044, 2.236, -2.478], [-1.977, -1.179, 1.954], [-1.526, 0.059, 3.225], [-0.591, -1.605, 2.709], [0.619, -1.723, 0.491], [-0.878, -1.16, -0.47], [1.842, 0.552, -0.343], [-0.616, 0.776, -2.179], [0.951, 2.093, -3.623]],
 "relaxed_positions": [[-1.176, -0.753, 2.375], [-0.344, 0.001, 1.372], [-0.024, 1.157, 1.538], [0.085, -0.764, 0.138], [0.959, 0.054, -0.761], [1.15, -0.453, -2.086], [0.419, 0.761, -1.917], [1.179, 2.288, -2.407], [-2.056, -1.18, 1.891], [-1.477, -0.09, 3.178], [-0.598, -1.584, 2.78], [0.61, -1.671, 0.452], [-0.803, -1.102, -0.401], [1.858, 0.463, -0.313], [-0.637, 0.676, -2.14], [0.853, 2.194, -3.702]],
 "forces": [[126.0, 45.6, 44.1], [-17.3, 39.9, 40.5], [5.5, -64.6, -40.7], [-70.9, -99.1, 204.1], [-128.9, -9.8, -234.7], [-1.3, 77.0, 64.3], [10.7, -63.8, -47.9], [53.2, 65.3, 184.4], [-102.9, -46.6, -49.4], [12.7, -40.9, -35.5], [-17.1, 36.2, 6.0], [-22.4, 43.8, -37.4], [43.1, 23.0, -15.5], [133.1, 50.3, 58.1], [-0.7, -19.1, 33.0], [-22.7, -37.2, -173.6]],
 "work": [[2.9], [0.0], [4.1], [25.0], [26.4], [9.6], [2.5], [11.8], [5.6], [4.2], [0.7], [2.0], [1.7], [-0.3], [1.6], [6.1]]}

Sum of the work: 104.0 kcal/mol. Energy above the relaxed shape: 112.8 kcal/mol

## C=C[C@H](O)c1ccc(F)cc1

{"atoms": ["C", "C", "C", "O", "C", "C", "C", "C", "F", "C", "C", "H", "H", "H", "H", "H", "H", "H", "H", "H"],
 "positions": [[-0.435, -2.184, -2.299], [-0.343, -1.94, -1.01], [0.815, -1.039, -0.387], [1.479, -1.88, 0.647], [0.381, 0.216, 0.286], [0.021, 1.243, -0.618], [-0.413, 2.463, -0.072], [-0.676, 2.467, 1.331], [-1.068, 3.688, 1.846], [-0.355, 1.495, 2.177], [0.217, 0.294, 1.622], [0.306, -1.87, -2.897], [-1.347, -2.792, -2.612], [-1.122, -2.214, -0.212], [1.492, -0.801, -1.257], [1.729, -2.674, 0.236], [0.155, 1.165, -1.608], [-0.612, 3.267, -0.629], [-0.442, 1.603, 3.25], [0.422, -0.534, 2.285]],
 "relaxed_positions": [[-0.452, -2.231, -2.233], [-0.347, -1.877, -0.954], [0.806, -1.088, -0.407], [1.499, -1.843, 0.58], [0.333, 0.195, 0.232], [0.024, 1.286, -0.578], [-0.457, 2.468, -0.03], [-0.624, 2.534, 1.343], [-1.087, 3.675, 1.884], [-0.325, 1.473, 2.175], [0.156, 0.297, 1.608], [0.304, -1.948, -2.954], [-1.293, -2.805, -2.595], [-1.105, -2.16, -0.231], [1.482, -0.838, -1.232], [1.679, -2.708, 0.205], [0.16, 1.215, -1.649], [-0.696, 3.325, -0.641], [-0.466, 1.572, 3.241], [0.41, -0.543, 2.237]],
 "forces": [[-91.7, -54.1, 38.6], [0.5, 43.8, 78.5], [6.8, -66.2, -9.6], [-20.3, 59.8, -9.9], [-10.0, -17.3, -55.3], [-9.7, 44.8, 112.0], [4.1, -101.6, 60.9], [7.7, 75.4, -42.0], [-0.9, -21.2, -7.0], [26.1, -61.6, 17.1], [-27.3, 32.5, 40.2], [50.1, 20.8, -58.1], [37.8, 21.7, -3.1], [26.3, 4.3, -34.2], [-5.6, -5.5, 23.0], [10.2, -35.1, -19.9], [12.5, -10.9, -78.3], [-17.8, 67.7, -45.3], [-4.4, 2.1, -3.2], [5.5, 0.6, -4.6]],
 "work": [[3.3], [3.6], [1.7], [1.2], [1.9], [3.2], [0.9], [2.5], [0.0], [1.1], [0.6], [0.8], [0.9], [0.7], [0.4], [0.7], [1.4], [3.0], [0.0], [0.1]]}

Sum of the work: 27.8 kcal/mol. Energy above the relaxed shape: 27.8 kcal/mol

## C=CCC(=C=O)C(N)=O

{"atoms": ["C", "C", "C", "C", "C", "O", "C", "N", "O", "H", "H", "H", "H", "H", "H", "H"],
 "positions": [[-0.191, 1.809, -1.182], [0.801, 1.603, -0.375], [0.785, 0.22, 0.821], [-0.292, -0.434, 0.919], [-1.131, -0.437, 1.96], [-1.84, -0.244, 2.855], [-0.747, -1.471, -0.022], [0.066, -1.711, -1.179], [-1.561, -2.312, 0.164], [-1.146, 1.159, -0.957], [-0.193, 2.592, -1.831], [1.9, 2.08, -0.445], [1.739, -0.202, 0.732], [1.143, 0.937, 1.759], [0.661, -0.777, -1.365], [-0.206, -2.215, -1.824]],
 "relaxed_positions": [[-0.203, 1.739, -1.014], [0.866, 1.437, -0.28], [0.922, 0.375, 0.787], [-0.299, -0.504, 0.889], [-1.121, -0.392, 1.924], [-1.82, -0.272, 2.835], [-0.671, -1.57, -0.06], [0.134, -1.667, -1.163], [-1.598, -2.334, 0.147], [-1.141, 1.216, -0.885], [-0.165, 2.525, -1.755], [1.788, 1.987, -0.432], [1.795, -0.26, 0.613], [1.105, 0.859, 1.749], [0.613, -0.843, -1.483], [-0.204, -2.297, -1.87]],
 "forces": [[-70.3, -62.7, 43.6], [101.4, -55.8, 57.1], [233.9, 278.1, 5.6], [-224.9, -149.6, 13.6], [-11.0, 30.5, 20.0], [9.6, -13.8, -12.2], [74.8, -40.5, -76.1], [125.4, 266.3, 221.1], [-70.9, -22.8, 37.4], [38.9, 34.1, -19.8], [-7.0, 41.8, -44.7], [-64.3, -20.3, 4.7], [25.3, -32.3, -22.5], [-37.6, -39.4, -39.8], [-39.8, -75.9, -7.5], [-83.6, -137.9, -180.4]],
 "work": [[6.3], [10.6], [37.5], [5.8], [0.3], [0.4], [6.3], [11.9], [1.2], [0.4], [-3.2], [4.6], [3.0], [2.4], [3.9], [9.7]]}

Sum of the work: 101.1 kcal/mol. Energy above the relaxed shape: 99.0 kcal/mol

## C(#Cc1ccccc1)Cc1ccco1

{"atoms": ["C", "C", "C", "C", "C", "C", "C", "C", "C", "C", "C", "C", "C", "O", "H", "H", "H", "H", "H", "H", "H", "H", "H", "H"],
 "positions": [[-0.332, -0.703, 0.996], [-0.337, 0.401, 0.71], [-0.266, 1.754, 0.426], [0.903, 2.538, 0.429], [0.939, 3.973, 0.236], [-0.181, 4.465, -0.169], [-1.386, 3.819, -0.367], [-1.401, 2.486, -0.091], [-0.389, -2.097, 1.402], [0.097, -2.863, 0.362], [0.767, -2.653, -1.03], [1.124, -3.968, -1.441], [0.785, -4.875, -0.675], [0.164, -4.229, 0.527], [1.767, 2.04, 1.066], [1.831, 4.453, 0.306], [-0.272, 5.623, -0.56], [-2.393, 4.379, -0.762], [-2.346, 1.944, -0.201], [-1.428, -2.42, 1.416], [0.02, -2.308, 2.288], [0.805, -1.729, -1.357], [1.519, -4.112, -2.537], [0.917, -5.932, -0.525]],
 "relaxed_positions": [[-0.438, -0.712, 1.013], [-0.397, 0.46, 0.726], [-0.345, 1.85, 0.387], [0.831, 2.582, 0.585], [0.881, 3.928, 0.252], [-0.239, 4.56, -0.281], [-1.411, 3.838, -0.48], [-1.467, 2.491, -0.149], [-0.47, -2.136, 1.335], [0.125, -2.964, 0.248], [0.671, -2.678, -0.959], [1.063, -3.937, -1.527], [0.722, -4.88, -0.62], [0.146, -4.307, 0.475], [1.697, 2.085, 0.999], [1.794, 4.485, 0.408], [-0.197, 5.607, -0.54], [-2.283, 4.324, -0.893], [-2.375, 1.924, -0.302], [-1.501, -2.45, 1.509], [0.072, -2.313, 2.266], [0.779, -1.696, -1.382], [1.532, -4.109, -2.479], [0.813, -5.95, -0.594]],
 "forces": [[-5.9, -167.8, 60.6], [7.3, 148.4, -33.6], [-6.3, 94.5, -52.0], [46.0, -25.2, 84.2], [23.2, -135.2, 17.3], [-95.4, 175.3, -79.6], [-55.3, 8.9, -16.7], [-27.1, -47.8, 13.9], [-78.9, 55.8, -40.2], [128.9, -107.4, -202.1], [-71.4, -92.7, 173.3], [60.9, 136.8, -200.1], [-71.4, -83.0, 181.2], [7.6, -14.4, -18.3], [-30.5, 24.3, -44.3], [50.3, 33.4, 6.6], [15.5, -61.9, 31.4], [67.0, -33.8, 24.7], [8.8, 1.8, 0.5], [-12.8, 7.7, 16.0], [39.9, -14.2, 79.2], [14.7, 91.9, -52.8], [-11.6, 1.0, 56.7], [-3.5, 3.7, -5.9]],
 "work": [[1.6], [3.9], [5.8], [4.4], [2.5], [15.6], [1.7], [0.4], [3.5], [18.7], [10.7], [8.9], [7.4], [1.0], [3.1], [-0.1], [1.4], [3.0], [-0.2], [1.1], [0.2], [2.0], [1.6], [0.4]]}

Sum of the work: 98.5 kcal/mol. Energy above the relaxed shape: 101.7 kcal/mol